## Enthalpies of isomers, calculated (gas phase, 298.15 K, ±0.9 kJ/mol)

### C9H8BrCl

isomer: enthalpy above the lowest of these (kJ/mol)
Clc1ccc([C@H]2C[C@H]2Br)cc1: 2
Clc1ccc([C@H]2C[C@@H]2Br)cc1: 0

### C15H25F3N2O2

C=CN1CO[C@H](OC(F)(F)F)CC[C@]2(C)CCCCNC[C@H]12: 15
C=CN1CO[C@H](OC(F)(F)F)CC[C@@]2(C)CCCCNC[C@@H]12: 10
C=CN1CO[C@H](OC(F)(F)F)CC[C@]2(C)CCCCNC[C@@H]12: 6
C=CN1CO[C@H](OC(F)(F)F)CC[C@@]2(C)CCCCNC[C@H]12: 0

### C6H8N2S

CC/C=C\c1ncsn1: 10
CC/C=C/c1ncsn1: 0

### C6H13P

CC/C=C\P(C)C: 4
CC/C=C/P(C)C: 0

### C7H14N2O

CN(C)[C@H]1CC[C@@H](N)C1=O: 4
CN(C)[C@H]1CC[C@H](N)C1=O: 0

### C11H19NO2S2

CS[C@]12CCS[C@H]1O[C@H]1NCCC[C@H]1CO2: 0
CS[C@]12CCS[C@H]1O[C@H]1NCCC[C@@H]1CO2: 2
CS[C@]12CCS[C@H]1O[C@@H]1NCCC[C@@H]1CO2: 4
CS[C@]12CCS[C@H]1O[C@@H]1NCCC[C@H]1CO2: 9